## Electron affinities of radicals, calculated (isolated molecules, 298.15 K, machine-learned potential, ±2 kJ/mol)

radical: anion | electron affinity (kJ/mol)
- CN(C)C1CCCC1[S]: CN(C)C1CCCC1[S-] | 206.6
- COC(=O)[C]1CCCC1C: COC(=O)[C-]1CCCC1C | 135.9
- COC(=O)[C]1CCCC1C#N: COC(=O)[C-]1CCCC1C#N | 191.2
- COC(=O)C1CCC[C]1C#N: COC(=O)C1CCC[C-]1C#N | 146.2
- COC(=O)[C]1CCCC1C(=O)O: COC(=O)[C-]1CCCC1C(=O)O | 222.6
- COC(=O)C1CCC[C]1C(=O)O: COC(=O)C1CCC[C-]1C(=O)O | 169.9
- COC(=O)C1CCCC1C([O])=O: COC(=O)C1CCCC1C(=O)[O-] | 348.8
- COC(=O)[C]1CCCC1C(C)(C)C: COC(=O)[C-]1CCCC1C(C)(C)C | 151.2
- COC(=O)[C]1CCCC1C(F)(F)F: COC(=O)[C-]1CCCC1C(F)(F)F | 181.1
- COC(=O)[C]1CCCC1C(N)=O: COC(=O)[C-]1CCCC1C(N)=O | 189.4
- COC(=O)C1CCC[C]1C(N)=O: COC(=O)C1CCC[C-]1C(N)=O | 157.3
- COC(=O)C1CCCC1C([NH])=O: COC(=O)C1CCCC1C([NH-])=O | 293.9